**Tautomeric equilibria (calculated, gas phase, 298.15 K, ±0.4 to 0.8 kcal/mol)**

{"tautomer_a": "CC(=O)Oc1ccc(=N)[nH]c1", "tautomer_b": "CC(=O)Oc1ccc(N)nc1", "delta_h_a_to_b_kcal_per_mol": -15.6, "delta_g_a_to_b_kcal_per_mol": -15.7, "b_at_equilibrium": ">99"}
{"tautomer_a": "C=C(O)Oc1ccc(N)nc1", "tautomer_b": "CC(=O)Oc1ccc(N)nc1", "delta_h_a_to_b_kcal_per_mol": -24.4, "delta_g_a_to_b_kcal_per_mol": -24.8, "b_at_equilibrium": ">99"}
{"tautomer_a": "C=C(O)Oc1ccc(=N)[nH]c1", "tautomer_b": "CC(=O)Oc1ccc(N)nc1", "delta_h_a_to_b_kcal_per_mol": -39.4, "delta_g_a_to_b_kcal_per_mol": -39.9, "b_at_equilibrium": ">99"}
{"tautomer_a": "NCC1=CC2=CC=CC([N+](=O)[O-])C2=N1", "tautomer_b": "NCc1cc2cccc([N+](=O)[O-])c2[nH]1", "delta_h_a_to_b_kcal_per_mol": -42.8, "delta_g_a_to_b_kcal_per_mol": -41.8, "b_at_equilibrium": ">99"}
{"tautomer_a": "C#Cc1coc(=N)[nH]1", "tautomer_b": "C#Cc1coc(N)n1", "delta_h_a_to_b_kcal_per_mol": -9.4, "delta_g_a_to_b_kcal_per_mol": -8.6, "b_at_equilibrium": ">99"}
{"tautomer_a": "N=C(O)c1cccc(CN)c1", "tautomer_b": "NCc1cccc(C(N)=O)c1", "delta_h_a_to_b_kcal_per_mol": -11.5, "delta_g_a_to_b_kcal_per_mol": -11.8, "b_at_equilibrium": ">99"}
{"tautomer_a": "COC(=O)c1c[nH]c(=N)cn1", "tautomer_b": "COC(=O)c1cnc(N)cn1", "delta_h_a_to_b_kcal_per_mol": -12.5, "delta_g_a_to_b_kcal_per_mol": -12.6, "b_at_equilibrium": ">99"}
{"tautomer_a": "COC(O)=C1C=NC(=N)C=N1", "tautomer_b": "COC(=O)c1cnc(N)cn1", "delta_h_a_to_b_kcal_per_mol": -31.3, "delta_g_a_to_b_kcal_per_mol": -31.5, "b_at_equilibrium": ">99"}
{"tautomer_a": "COC(=O)C1C=NC(=N)C=N1", "tautomer_b": "COC(=O)c1cnc(N)cn1", "delta_h_a_to_b_kcal_per_mol": -29.6, "delta_g_a_to_b_kcal_per_mol": -29.5, "b_at_equilibrium": ">99"}
{"tautomer_a": "C[Si](C)(C)N=C(S)Nc1ccc(N)cc1", "tautomer_b": "C[Si](C)(C)NC(=S)Nc1ccc(N)cc1", "delta_h_a_to_b_kcal_per_mol": -15.1, "delta_g_a_to_b_kcal_per_mol": -14.5, "b_at_equilibrium": ">99"}
{"tautomer_a": "C[Si](C)(C)NC(S)=Nc1ccc(N)cc1", "tautomer_b": "C[Si](C)(C)NC(=S)Nc1ccc(N)cc1", "delta_h_a_to_b_kcal_per_mol": -8.6, "delta_g_a_to_b_kcal_per_mol": -8.0, "b_at_equilibrium": ">99"}
{"tautomer_a": "CS(=O)(=O)C1C=C(O)N(Br)C1", "tautomer_b": "CS(=O)(=O)C1CC(=O)N(Br)C1", "delta_h_a_to_b_kcal_per_mol": -19.2, "delta_g_a_to_b_kcal_per_mol": -19.1, "b_at_equilibrium": ">99"}
{"tautomer_a": "N#CC1=NCC(=O)C=C1", "tautomer_b": "N#Cc1ccc(O)cn1", "delta_h_a_to_b_kcal_per_mol": -20.8, "delta_g_a_to_b_kcal_per_mol": -20.1, "b_at_equilibrium": ">99"}
{"tautomer_a": "C=C1N=CC=C(S(C)(=O)=O)N1", "tautomer_b": "Cc1nccc(S(C)(=O)=O)n1", "delta_h_a_to_b_kcal_per_mol": -24.3, "delta_g_a_to_b_kcal_per_mol": -24.7, "b_at_equilibrium": ">99"}
{"tautomer_a": "C=C1N=C(S(C)(=O)=O)C=CN1", "tautomer_b": "Cc1nccc(S(C)(=O)=O)n1", "delta_h_a_to_b_kcal_per_mol": -22.3, "delta_g_a_to_b_kcal_per_mol": -22.5, "b_at_equilibrium": ">99"}
{"tautomer_a": "N=C(O)c1nc2cc(-c3ccccc3)ccc2[nH]1", "tautomer_b": "NC(=O)c1nc2ccc(-c3ccccc3)cc2[nH]1", "delta_h_a_to_b_kcal_per_mol": -12.2, "delta_g_a_to_b_kcal_per_mol": -12.7, "b_at_equilibrium": ">99"}
{"tautomer_a": "N=C(O)C1N=c2ccc(-c3ccccc3)cc2=N1", "tautomer_b": "NC(=O)c1nc2ccc(-c3ccccc3)cc2[nH]1", "delta_h_a_to_b_kcal_per_mol": -50.2, "delta_g_a_to_b_kcal_per_mol": -50.3, "b_at_equilibrium": ">99"}
{"tautomer_a": "NC(O)=C1N=c2ccc(-c3ccccc3)cc2=N1", "tautomer_b": "NC(=O)c1nc2ccc(-c3ccccc3)cc2[nH]1", "delta_h_a_to_b_kcal_per_mol": -23.5, "delta_g_a_to_b_kcal_per_mol": -24.0, "b_at_equilibrium": ">99"}
{"tautomer_a": "NC(=O)c1nc2cc(-c3ccccc3)ccc2[nH]1", "tautomer_b": "NC(=O)c1nc2ccc(-c3ccccc3)cc2[nH]1", "delta_h_a_to_b_kcal_per_mol": -0.1, "delta_g_a_to_b_kcal_per_mol": -0.1, "b_at_equilibrium": 56}
{"tautomer_a": "O=C(C=CO)SCC(F)(F)F", "tautomer_b": "O=CCC(=O)SCC(F)(F)F", "delta_h_a_to_b_kcal_per_mol": 3.8, "delta_g_a_to_b_kcal_per_mol": 2.5, "b_at_equilibrium": 1}
{"tautomer_a": "O=CC=C(O)SCC(F)(F)F", "tautomer_b": "O=CCC(=O)SCC(F)(F)F", "delta_h_a_to_b_kcal_per_mol": -3.2, "delta_g_a_to_b_kcal_per_mol": -4.6, "b_at_equilibrium": ">99"}